**Conformers of N[P@@H]CB(O)O, calculated (isolated molecules, atoms numbered as in the SMILES, hydrogens last, machine-learned potential, ±0.1 kcal/mol)**

conformer,shape,ΔE (kcal/mol)
1,H7-N1-P2-C3 161°; N1-P2-C3-B4 -63°; P2-C3-B4-O5 43°; C3-B4-O5-H12 -4°; C3-B4-O6-H13 -179°,0.00
2,H7-N1-P2-C3 -92°; N1-P2-C3-B4 41°; P2-C3-B4-O5 126°; C3-B4-O5-H12 -180°; C3-B4-O6-H13 7°,1.46
3,H7-N1-P2-C3 -29°; N1-P2-C3-B4 56°; P2-C3-B4-O5 -72°; C3-B4-O5-H12 177°; C3-B4-O6-H13 4°; hydrogen bond N1-H···O5 2.25 Å,2.27
4,H7-N1-P2-C3 103°; N1-P2-C3-B4 59°; P2-C3-B4-O5 104°; C3-B4-O5-H12 -175°; C3-B4-O6-H13 178°; hydrogen bond N1-H···O6 2.28 Å,5.04
5,H7-N1-P2-C3 160°; N1-P2-C3-B4 170°; P2-C3-B4-O5 107°; C3-B4-O5-H12 -178°; C3-B4-O6-H13 179°,6.85